## Conformers of COC/C(O)=C/C(=O)CNC(C)=O, computed (gas phase, atoms numbered as in the SMILES, hydrogens last, ±0.1 kcal/mol)

conformer: shape, relative energy (kcal/mol)
1: C1-O2-C3-C4 -179°; O2-C3-C4-O5 179°; C3-C4-O5-H19 -180°; C4-C6-C7-O8 0°; C6-C7-C9-N10 180°; hydrogen bond O5-H···O8 1.68 Å, 0.00
2: C1-O2-C3-C4 -178°; O2-C3-C4-O5 -179°; C3-C4-O5-H19 -180°; C4-C6-C7-O8 1°; C6-C7-C9-N10 179°; hydrogen bond O5-H···O8 1.68 Å, 0.02
3: C1-O2-C3-C4 -65°; O2-C3-C4-O5 -54°; C3-C4-O5-H19 -179°; C4-C6-C7-O8 1°; C6-C7-C9-N10 180°; hydrogen bond O5-H···O8 1.70 Å, 2.06
4: C1-O2-C3-C4 -69°; O2-C3-C4-O5 96°; C3-C4-O5-H19 -178°; C4-C6-C7-O8 0°; C6-C7-C9-N10 -179°; hydrogen bond O5-H···O8 1.68 Å, 2.49